Distorted molecules: computed positions (Å), relaxed positions (Å), forces (eV/Å, ±0.009) and work on the way back, half of force times distance (eV); atoms in the order of the SMILES, hydrogens last

COCC[C@](N)(O)C(C)=O

atom x y z x0 y0 z0 Fx Fy Fz work
C1 2.622 1.029 -0.905 2.589 0.994 -0.909 -0.951 -1.081 -1.071 0.037
O2 1.394 0.249 -0.849 1.407 0.228 -0.864 1.240 0.264 -0.084 0.006
C3 0.285 0.975 -1.327 0.285 0.958 -1.319 -0.361 -1.133 -0.675 0.007
C4 -0.961 0.152 -0.993 -0.954 0.164 -0.984 0.328 1.050 0.188 0.008
C5 -1.220 0.095 0.509 -1.220 0.069 0.519 0.555 -1.167 0.501 0.018
N6 -2.379 -0.716 0.694 -2.412 -0.734 0.714 -1.096 -0.517 1.070 0.033
O7 -1.330 1.362 1.035 -1.345 1.374 1.031 -0.963 1.024 -0.830 0.015
C8 -0.105 -0.645 1.360 -0.087 -0.640 1.296 -1.674 -2.881 -5.883 0.166
C9 0.271 -2.096 0.885 0.266 -2.048 0.932 -0.177 1.304 3.180 0.106
O10 0.411 -0.049 2.198 0.425 -0.051 2.226 2.348 2.225 4.288 0.074
H11 3.427 0.384 -0.555 3.396 0.370 -0.536 -0.150 0.053 0.150 0.003
H12 2.496 1.887 -0.258 2.501 1.884 -0.280 0.236 0.402 -0.101 0.001
H13 2.841 1.274 -1.980 2.819 1.306 -1.932 -0.215 0.200 1.017 0.030
H14 0.247 1.924 -0.832 0.245 1.933 -0.823 -0.194 0.737 0.179 0.004
H15 0.337 1.113 -2.429 0.357 1.122 -2.399 0.132 0.058 0.497 0.009
H16 -0.908 -0.854 -1.376 -0.892 -0.835 -1.414 0.139 -0.234 -0.265 0.004
H17 -1.826 0.657 -1.451 -1.821 0.663 -1.423 0.148 -0.195 0.150 0.002
H18 -3.146 -0.330 0.179 -3.172 -0.325 0.185 -0.393 0.173 -0.450 0.004
H19 -2.709 -0.691 1.673 -2.687 -0.691 1.688 0.502 -0.013 -0.636 0.001
H20 -0.738 1.412 1.769 -0.741 1.413 1.789 0.779 0.063 0.948 0.008
H21 0.640 -2.068 -0.097 0.632 -2.077 -0.092 0.339 0.030 -1.201 -0.004
H22 1.054 -2.430 1.609 1.034 -2.411 1.608 -0.609 0.011 -0.736 0.007
H23 -0.639 -2.672 0.991 -0.624 -2.670 0.990 0.039 -0.370 -0.236 0.000

Sum of the work: 0.540 eV. Energy above the relaxed shape: 0.532 eV

C[S@](=O)[C@@H]1CC[C@H](C)CC1

atom x y z x0 y0 z0 Fx Fy Fz work
C1 -0.054 3.086 -1.495 -0.054 3.086 -1.495 -0.007 -0.007 0.012 0.000
S2 -0.481 1.347 -1.638 -0.481 1.347 -1.638 0.020 0.024 -0.002 0.000
O3 -1.815 1.306 -2.290 -1.815 1.306 -2.290 -0.019 -0.011 -0.005 0.000
C4 -0.769 1.046 0.143 -0.769 1.046 0.143 0.005 0.016 0.002 0.000
C5 0.544 0.933 0.914 0.544 0.933 0.914 0.139 0.199 -0.021 0.000
C6 1.310 -0.348 0.586 1.310 -0.348 0.586 -0.560 1.394 0.285 0.000
C7 0.449 -1.593 0.782 0.449 -1.593 0.782 0.010 2.778 0.189 0.000
C8 1.408 -2.587 0.395 1.227 -2.855 0.444 -4.458 -7.059 1.068 1.376
C9 -0.821 -1.480 -0.056 -0.821 -1.480 -0.056 0.160 -0.257 -0.127 0.000
C10 -1.612 -0.220 0.276 -1.612 -0.220 0.276 0.087 0.002 0.079 0.000
H11 0.083 3.452 -2.509 0.083 3.452 -2.509 0.001 0.001 -0.003 0.000
H12 0.869 3.204 -0.932 0.869 3.204 -0.932 0.004 0.004 0.006 0.000
H13 -0.881 3.609 -1.016 -0.881 3.609 -1.016 0.004 -0.010 -0.010 0.000
H14 -1.350 1.908 0.481 -1.350 1.908 0.481 -0.001 -0.008 -0.004 0.000
H15 0.295 0.935 1.980 0.295 0.935 1.980 0.004 -0.001 -0.006 0.000
H16 1.175 1.807 0.746 1.175 1.807 0.746 -0.035 0.048 0.015 0.000
H17 2.202 -0.409 1.212 2.202 -0.409 1.212 -0.043 -0.008 0.005 0.000
H18 1.652 -0.320 -0.452 1.652 -0.320 -0.452 -0.034 -0.008 0.005 0.000
H19 0.153 -1.635 1.838 0.153 -1.635 1.838 0.209 -0.254 -0.106 0.000
H20 0.619 -3.746 0.606 0.619 -3.746 0.606 1.905 2.417 -0.554 0.000
H21 2.126 -2.942 1.053 2.126 -2.942 1.053 1.814 0.316 1.040 0.000
H22 1.531 -2.844 -0.605 1.531 -2.844 -0.605 0.763 0.500 -1.858 0.000
H23 -0.547 -1.477 -1.116 -0.547 -1.477 -1.116 -0.011 0.001 -0.002 0.000
H24 -1.450 -2.358 0.099 -1.450 -2.358 0.099 0.029 -0.046 0.005 0.000
H25 -1.961 -0.273 1.312 -1.961 -0.273 1.312 0.000 0.006 -0.014 0.000
H26 -2.491 -0.131 -0.362 -2.491 -0.131 -0.362 0.014 -0.035 0.002 0.000

Sum of the work: 1.376 eV. Energy above the relaxed shape: 1.816 eV

O=C(O)CC(=O)C1CC1

atom x y z x0 y0 z0 Fx Fy Fz work
O1 0.053 1.730 -3.555 0.013 1.677 -3.502 -1.820 0.657 5.290 0.159
C2 -0.247 1.695 -2.293 -0.165 1.623 -2.316 3.076 -3.441 -5.495 0.313
O3 -0.661 2.623 -1.545 -0.616 2.660 -1.615 -0.863 3.426 -1.933 0.112
C4 0.072 0.371 -1.598 0.128 0.334 -1.557 2.313 -1.865 2.188 0.144
C5 -0.056 0.212 -0.026 -0.095 0.278 -0.065 -1.212 1.671 -1.876 0.115
O6 -0.578 1.134 0.578 -0.516 1.230 0.575 0.133 0.598 0.763 0.032
C7 0.266 -1.041 0.628 0.228 -1.003 0.590 -0.559 0.898 -0.304 0.033
C8 0.772 -0.987 2.038 0.786 -0.922 1.999 -0.386 4.000 -0.268 0.133
C9 -0.625 -1.343 1.824 -0.608 -1.384 1.797 0.080 -1.655 -0.257 0.038
H10 -0.700 2.379 -0.647 -0.686 2.390 -0.675 -0.179 -1.109 2.401 -0.041
H11 1.155 0.021 -1.738 1.168 0.068 -1.759 -1.248 0.974 -0.444 0.019
H12 -0.457 -0.498 -1.952 -0.461 -0.459 -2.022 -0.590 -0.001 -0.690 0.025
H13 0.603 -1.746 -0.065 0.586 -1.795 -0.049 0.342 -1.459 -0.405 0.030
H14 1.490 -1.684 2.243 1.540 -1.649 2.256 1.462 -1.648 0.856 0.013
H15 0.987 0.084 2.313 0.927 0.075 2.385 -0.180 -1.435 0.077 0.015
H16 -0.795 -2.411 1.931 -0.827 -2.433 1.913 -0.441 0.299 0.067 0.003
H17 -1.429 -0.659 2.031 -1.399 -0.695 2.046 0.073 0.090 0.029 0.000

Sum of the work: 1.143 eV. Energy above the relaxed shape: 1.165 eV

C[Si](C)(C)CCOS(C)(=O)=O

atom x y z x0 y0 z0 Fx Fy Fz work
C1 -1.661 -1.475 0.955 -1.674 -1.450 0.957 -0.375 2.287 1.226 0.032
Si2 -0.868 -1.201 -0.593 -0.720 -1.222 -0.629 3.832 1.889 -0.759 0.277
C3 1.037 -1.530 -0.364 1.095 -1.533 -0.314 1.327 -1.994 3.808 0.137
C4 -1.249 -2.302 -1.922 -1.335 -2.399 -1.944 -3.000 -1.319 -3.117 0.227
C5 -1.133 0.623 -1.257 -1.029 0.527 -1.272 1.529 -3.859 7.999 0.205
C6 -0.883 1.617 -0.318 -0.778 1.645 -0.287 1.361 5.122 1.797 0.171
O7 0.584 1.645 -0.098 0.648 1.650 0.020 0.323 1.024 2.545 0.163
S8 1.010 2.207 1.435 1.020 2.092 1.488 1.662 -13.297 -0.240 0.767
C9 2.740 2.063 1.200 2.762 2.013 1.312 1.307 -3.257 5.566 0.407
O10 0.746 3.435 1.830 0.609 3.441 1.701 -2.576 10.401 1.188 0.131
O11 0.573 1.206 2.456 0.585 1.086 2.402 0.698 1.228 -2.873 0.008
H12 -2.666 -1.089 0.859 -2.738 -1.242 0.823 -0.727 -0.611 0.136 0.070
H13 -1.562 -2.495 1.246 -1.582 -2.477 1.317 -0.150 -0.463 0.855 0.028
H14 -1.206 -0.664 1.611 -1.292 -0.792 1.739 -0.093 -1.554 -0.139 0.095
H15 1.726 -1.302 -1.150 1.709 -1.215 -1.158 0.168 0.760 -0.668 0.034
H16 1.372 -2.757 -0.228 1.274 -2.596 -0.150 -1.425 3.126 -0.082 0.318
H17 1.479 -0.999 0.692 1.426 -0.995 0.574 -1.208 -1.401 -2.892 0.200
H18 -1.071 -3.316 -1.507 -1.180 -3.435 -1.639 0.055 0.333 -0.719 0.025
H19 -2.425 -2.261 -2.156 -2.402 -2.264 -2.132 2.352 -0.190 0.394 0.032
H20 -0.739 -2.125 -2.950 -0.809 -2.249 -2.887 -0.631 -0.443 1.963 0.111
H21 -0.486 0.597 -1.897 -0.444 0.706 -2.178 6.583 0.253 -7.796 1.247
H22 -2.005 0.525 -1.539 -2.081 0.582 -1.570 -8.620 -0.186 -3.204 0.372
H23 -0.971 2.728 -0.765 -1.017 2.630 -0.683 -0.899 -2.233 1.408 0.188
H24 -1.348 1.379 0.658 -1.336 1.494 0.638 -0.114 1.005 -0.410 0.061
H25 3.024 2.682 0.465 3.070 2.727 0.555 1.271 2.353 -2.426 -0.027
H26 3.122 0.998 1.036 3.039 0.999 1.038 -1.019 1.447 -0.025 0.043
H27 3.246 2.341 2.355 3.177 2.276 2.282 -1.631 -0.419 -3.534 0.199

Sum of the work: 5.522 eV. Energy above the relaxed shape: 5.752 eV